**Conformers, computed (isolated molecules, atoms numbered as in the SMILES, hydrogens last, ±0.004 eV)**

CC(=O)/C=C(\C)CCl

conformer,shape,energy above the lowest (eV)
1,C1-C2-C4-C5 -169°; C4-C5-C7-Cl8 118°,0.000
2,C1-C2-C4-C5 -166°; C4-C5-C7-Cl8 4°,0.004
3,C1-C2-C4-C5 11°; C4-C5-C7-Cl8 119°,0.084
4,C1-C2-C4-C5 -5°; C4-C5-C7-Cl8 113°,0.087

C=CC[SiH2]C=O

conformer,shape,energy above the lowest (eV)
1,C1-C2-C3-Si4 105°; C2-C3-Si4-C5 59°; C3-Si4-C5-O6 9°,0.000
2,C1-C2-C3-Si4 96°; C2-C3-Si4-C5 -74°; C3-Si4-C5-O6 -20°,0.005
3,C1-C2-C3-Si4 106°; C2-C3-Si4-C5 176°; C3-Si4-C5-O6 -3°,0.020